Molecules relaxed and distorted: calculated positions (Å); atoms in the order of the SMILES, hydrogens last

**FCCOCc1ccc(Cl)cc1**

Relaxed:
F1: at (-0.369, -3.333, -0.179)
C2: at (-1.486, -2.935, 0.536)
C3: at (-1.488, -1.443, 0.698)
O4: at (-0.462, -1.091, 1.599)
C5: at (-0.238, 0.302, 1.650)
C6: at (0.396, 0.845, 0.392)
C7: at (0.060, 2.106, -0.088)
C8: at (0.667, 2.622, -1.228)
C9: at (1.613, 1.855, -1.892)
Cl10: at (2.369, 2.482, -3.319)
C11: at (1.957, 0.588, -1.437)
C12: at (1.348, 0.089, -0.293)
H13: at (-1.453, -3.429, 1.506)
H14: at (-2.369, -3.256, -0.016)
H15: at (-1.334, -0.973, -0.278)
H16: at (-2.463, -1.124, 1.087)
H17: at (-1.174, 0.836, 1.851)
H18: at (0.426, 0.457, 2.500)
H19: at (-0.688, 2.696, 0.426)
H20: at (0.406, 3.601, -1.604)
H21: at (2.690, 0.005, -1.973)
H22: at (1.593, -0.901, 0.062)

0.407 eV higher:
F1: at (-0.356, -3.351, -0.184)
C2: at (-1.497, -2.937, 0.529)
C3: at (-1.501, -1.420, 0.678)
O4: at (-0.458, -1.080, 1.570)
C5: at (-0.190, 0.307, 1.647)
C6: at (0.398, 0.861, 0.411)
C7: at (0.068, 2.107, -0.039)
C8: at (0.647, 2.637, -1.183)
C9: at (1.657, 1.853, -1.884)
Cl10: at (2.391, 2.457, -3.309)
C11: at (1.944, 0.590, -1.453)
C12: at (1.350, 0.107, -0.264)
H13: at (-1.444, -3.400, 1.545)
H14: at (-2.387, -3.215, -0.033)
H15: at (-1.335, -0.941, -0.279)
H16: at (-2.490, -1.097, 1.089)
H17: at (-1.205, 0.848, 1.828)
H18: at (0.420, 0.442, 2.525)
H19: at (-0.673, 2.690, 0.409)
H20: at (0.372, 3.614, -1.614)
H21: at (2.667, 0.029, -1.986)
H22: at (1.628, -0.932, 0.048)

**CC[C@@H](C)C(N)=O**

Relaxed:
C1: at (1.465, 0.946, -1.196)
C2: at (0.618, -0.314, -1.092)
C3: at (-0.526, -0.184, -0.089)
C4: at (-1.384, -1.447, -0.063)
C5: at (0.042, 0.045, 1.301)
N6: at (-0.426, 1.138, 1.960)
O7: at (0.857, -0.710, 1.798)
H8: at (1.928, 1.184, -0.238)
H9: at (0.860, 1.801, -1.500)
H10: at (2.262, 0.824, -1.927)
H11: at (0.192, -0.561, -2.067)
H12: at (1.238, -1.158, -0.784)
H13: at (-1.148, 0.671, -0.370)
H14: at (-1.783, -1.653, -1.056)
H15: at (-2.219, -1.350, 0.629)
H16: at (-0.777, -2.294, 0.253)
H17: at (-0.102, 1.310, 2.894)
H18: at (-1.098, 1.753, 1.548)

0.705 eV higher:
C1: at (1.465, 0.946, -1.196)
C2: at (0.618, -0.314, -1.092)
C3: at (-0.526, -0.184, -0.089)
C4: at (-1.384, -1.447, -0.063)
C5: at (0.042, 0.045, 1.301)
N6: at (-0.506, 1.211, 1.911)
O7: at (0.857, -0.710, 1.798)
H8: at (1.928, 1.184, -0.238)
H9: at (0.860, 1.801, -1.500)
H10: at (2.262, 0.824, -1.927)
H11: at (0.192, -0.561, -2.067)
H12: at (1.238, -1.158, -0.784)
H13: at (-1.148, 0.671, -0.370)
H14: at (-1.783, -1.653, -1.056)
H15: at (-2.219, -1.350, 0.629)
H16: at (-0.777, -2.294, 0.253)
H17: at (-0.102, 1.310, 2.894)
H18: at (-1.098, 1.753, 1.548)

**CC(=O)OC/C=C\N[N+](=O)[O-]**

0.318 eV higher:
C1: at (0.303, -2.923, 1.186)
C2: at (0.433, -1.649, 0.326)
O3: at (-0.465, -1.372, -0.442)
O4: at (1.506, -0.980, 0.586)
C5: at (1.607, 0.284, -0.148)
C6: at (0.875, 1.403, 0.483)
C7: at (-0.285, 1.875, 0.023)
N8: at (-0.999, 1.345, -1.068)
N9: at (-2.205, 1.888, -1.418)
O10: at (-2.891, 1.181, -2.107)
O11: at (-2.426, 2.999, -1.040)
H12: at (0.112, -2.597, 2.241)
H13: at (1.279, -3.410, 1.183)
H14: at (-0.481, -3.518, 0.858)
H15: at (1.291, 0.104, -1.186)
H16: at (2.723, 0.442, -0.148)
H17: at (1.340, 1.867, 1.321)
H18: at (-0.785, 2.733, 0.505)
H19: at (-0.969, 0.348, -1.167)

Relaxed:
C1: at (0.315, -2.908, 1.202)
C2: at (0.380, -1.679, 0.350)
O3: at (-0.461, -1.358, -0.458)
O4: at (1.485, -0.969, 0.595)
C5: at (1.625, 0.266, -0.149)
C6: at (0.880, 1.398, 0.476)
C7: at (-0.282, 1.887, 0.028)
N8: at (-0.974, 1.338, -1.046)
N9: at (-2.179, 1.892, -1.417)
O10: at (-2.877, 1.190, -2.127)
O11: at (-2.425, 3.024, -1.044)
H12: at (0.134, -2.609, 2.234)
H13: at (1.265, -3.437, 1.172)
H14: at (-0.493, -3.543, 0.859)
H15: at (1.311, 0.094, -1.176)
H16: at (2.694, 0.456, -0.128)
H17: at (1.319, 1.875, 1.338)
H18: at (-0.752, 2.753, 0.467)
H19: at (-0.966, 0.330, -1.178)

**O=C(/C=C\B(O)O)OCO**

0.389 eV higher:
O1: at (-0.246, 0.269, 1.028)
C2: at (-0.295, -0.680, 0.198)
C3: at (0.310, -0.695, -1.124)
C4: at (0.978, 0.384, -1.719)
B5: at (1.296, 1.836, -1.237)
O6: at (1.978, 2.607, -2.145)
O7: at (0.980, 2.349, -0.060)
O8: at (-0.795, -1.820, 0.484)
C9: at (-1.377, -1.972, 1.843)
O10: at (-2.488, -1.133, 1.950)
H11: at (0.155, -1.603, -1.657)
H12: at (1.294, 0.138, -2.731)
H13: at (2.165, 3.465, -1.839)
H14: at (0.503, 1.728, 0.497)
H15: at (-0.593, -1.682, 2.564)
H16: at (-1.639, -2.976, 1.937)
H17: at (-2.203, -0.209, 2.034)

Relaxed:
O1: at (-0.279, 0.268, 1.015)
C2: at (-0.264, -0.657, 0.221)
C3: at (0.316, -0.660, -1.137)
C4: at (0.956, 0.361, -1.731)
B5: at (1.300, 1.825, -1.244)
O6: at (1.978, 2.566, -2.167)
O7: at (0.991, 2.365, -0.049)
O8: at (-0.809, -1.840, 0.506)
C9: at (-1.379, -1.930, 1.831)
O10: at (-2.502, -1.145, 1.970)
H11: at (0.184, -1.601, -1.655)
H12: at (1.305, 0.142, -2.736)
H13: at (2.166, 3.446, -1.834)
H14: at (0.509, 1.732, 0.507)
H15: at (-0.595, -1.671, 2.541)
H16: at (-1.675, -2.967, 1.923)
H17: at (-2.203, -0.234, 2.038)

**C#CCC(=O)C[C@@H](O)CC#C**

0.359 eV higher:
C1: at (4.222, 2.188, 0.075)
C2: at (3.205, 1.690, -0.333)
C3: at (1.973, 1.093, -0.823)
C4: at (1.023, 0.634, 0.274)
O5: at (1.331, 0.644, 1.444)
C6: at (-0.331, 0.165, -0.204)
C7: at (-1.148, -0.490, 0.899)
O8: at (-1.426, 0.423, 1.941)
C9: at (-2.502, -0.967, 0.387)
C10: at (-2.377, -1.989, -0.648)
C11: at (-2.235, -2.830, -1.500)
H12: at (5.116, 2.627, 0.441)
H13: at (2.191, 0.223, -1.448)
H14: at (1.434, 1.793, -1.465)
H15: at (-0.199, -0.519, -1.045)
H16: at (-0.805, 0.934, -0.540)
H17: at (-0.593, -1.350, 1.286)
H18: at (-0.571, 0.675, 2.308)
H19: at (-3.055, -0.109, 0.005)
H20: at (-3.064, -1.361, 1.234)
H21: at (-2.128, -3.578, -2.245)

Relaxed:
C1: at (4.222, 2.188, 0.075)
C2: at (3.205, 1.690, -0.333)
C3: at (1.973, 1.093, -0.823)
C4: at (1.023, 0.634, 0.274)
O5: at (1.331, 0.644, 1.444)
C6: at (-0.331, 0.165, -0.204)
C7: at (-1.148, -0.490, 0.899)
O8: at (-1.426, 0.423, 1.941)
C9: at (-2.502, -0.967, 0.387)
C10: at (-2.377, -1.989, -0.648)
C11: at (-2.235, -2.830, -1.500)
H12: at (5.116, 2.627, 0.441)
H13: at (2.191, 0.223, -1.448)
H14: at (1.434, 1.793, -1.465)
H15: at (-0.199, -0.519, -1.045)
H16: at (-0.870, 1.038, -0.587)
H17: at (-0.593, -1.350, 1.286)
H18: at (-0.571, 0.675, 2.308)
H19: at (-3.055, -0.109, 0.005)
H20: at (-3.064, -1.361, 1.234)
H21: at (-2.128, -3.578, -2.245)

**C=CC[C@@H](C=C)O/C=C/c1ccc(C#N)cc1**

7.453 eV higher:
C1: at (1.685, -3.975, 2.811)
C2: at (0.535, -3.237, 2.546)
C3: at (-0.296, -3.507, 1.246)
C4: at (-0.328, -2.310, 0.311)
C5: at (-0.916, -2.590, -1.158)
C6: at (-2.257, -2.046, -1.490)
O7: at (-1.087, -1.152, 0.953)
C8: at (-0.778, 0.087, 0.647)
C9: at (-0.147, 0.497, -0.436)
C10: at (0.205, 1.876, -0.574)
C11: at (0.493, 2.455, -1.862)
C12: at (0.872, 3.619, -2.191)
C13: at (0.583, 4.469, -1.208)
C14: at (0.841, 5.969, -1.596)
N15: at (1.106, 7.235, -1.790)
C16: at (0.356, 4.168, 0.147)
C17: at (0.239, 2.937, 0.379)
H18: at (1.884, -4.729, 2.157)
H19: at (2.044, -3.727, 3.672)
H20: at (0.031, -2.538, 3.167)
H21: at (-1.300, -3.719, 1.565)
H22: at (-0.002, -4.315, 0.651)
H23: at (0.693, -2.041, 0.112)
H24: at (-0.488, -3.337, -1.621)
H25: at (-2.837, -1.287, -0.753)
H26: at (-2.673, -2.400, -2.474)
H27: at (-1.252, 0.829, 1.469)
H28: at (0.293, -0.303, -1.035)
H29: at (0.709, 1.577, -2.772)
H30: at (0.993, 3.905, -3.237)
H31: at (0.273, 4.852, 0.699)
H32: at (-0.131, 2.674, 1.463)

Relaxed:
C1: at (1.557, -3.908, 2.839)
C2: at (0.460, -3.230, 2.504)
C3: at (-0.323, -3.476, 1.252)
C4: at (-0.334, -2.266, 0.321)
C5: at (-0.994, -2.600, -0.984)
C6: at (-2.155, -2.102, -1.401)
O7: at (-1.008, -1.225, 1.025)
C8: at (-0.743, 0.051, 0.676)
C9: at (-0.025, 0.486, -0.370)
C10: at (0.219, 1.904, -0.638)
C11: at (0.571, 2.297, -1.935)
C12: at (0.794, 3.628, -2.248)
C13: at (0.672, 4.603, -1.258)
C14: at (0.905, 5.982, -1.570)
N15: at (1.093, 7.097, -1.820)
C16: at (0.338, 4.227, 0.046)
C17: at (0.123, 2.894, 0.349)
H18: at (1.940, -4.704, 2.212)
H19: at (2.095, -3.692, 3.750)
H20: at (0.099, -2.441, 3.151)
H21: at (-1.362, -3.717, 1.485)
H22: at (0.100, -4.324, 0.710)
H23: at (0.700, -1.949, 0.145)
H24: at (-0.465, -3.330, -1.587)
H25: at (-2.694, -1.372, -0.814)
H26: at (-2.587, -2.413, -2.340)
H27: at (-1.215, 0.733, 1.370)
H28: at (0.354, -0.216, -1.099)
H29: at (0.661, 1.546, -2.708)
H30: at (1.059, 3.918, -3.255)
H31: at (0.262, 4.982, 0.815)
H32: at (-0.099, 2.619, 1.370)

**COc1ccc(COS(=O)(=O)O)cc1**

6.839 eV higher:
C1: at (2.144, -2.119, -2.444)
O2: at (0.885, -1.666, -2.707)
C3: at (0.658, -0.614, -1.603)
C4: at (-0.653, -0.187, -1.528)
C5: at (-1.101, 0.547, -0.608)
C6: at (-0.103, 1.241, 0.291)
C7: at (-0.823, 2.119, 1.395)
O8: at (-0.876, 1.502, 2.708)
S9: at (-2.074, 0.387, 2.866)
O10: at (-2.241, 0.241, 4.186)
O11: at (-3.033, 0.641, 2.071)
O12: at (-1.305, -0.969, 2.454)
C13: at (1.177, 0.674, 0.181)
C14: at (1.494, -0.253, -0.797)
H15: at (2.899, -1.368, -2.655)
H16: at (2.296, -2.711, -1.626)
H17: at (2.198, -2.949, -3.256)
H18: at (-1.470, -0.690, -2.200)
H19: at (-2.187, 0.874, -0.609)
H20: at (-1.638, 2.441, 1.240)
H21: at (0.122, 2.802, 1.531)
H22: at (-1.152, -0.698, 1.429)
H23: at (1.647, 1.133, 0.956)
H24: at (2.477, -0.816, -0.625)

Relaxed:
C1: at (2.232, -2.193, -2.521)
O2: at (0.906, -1.696, -2.507)
C3: at (0.604, -0.763, -1.574)
C4: at (-0.719, -0.315, -1.570)
C5: at (-1.125, 0.638, -0.651)
C6: at (-0.224, 1.160, 0.283)
C7: at (-0.678, 2.134, 1.326)
O8: at (-0.816, 1.511, 2.639)
S9: at (-1.958, 0.450, 2.824)
O10: at (-2.105, 0.266, 4.211)
O11: at (-3.043, 0.798, 1.974)
O12: at (-1.305, -0.875, 2.285)
C13: at (1.091, 0.709, 0.264)
C14: at (1.515, -0.247, -0.653)
H15: at (2.949, -1.396, -2.731)
H16: at (2.483, -2.670, -1.574)
H17: at (2.266, -2.928, -3.318)
H18: at (-1.407, -0.725, -2.295)
H19: at (-2.153, 0.974, -0.642)
H20: at (-1.632, 2.584, 1.063)
H21: at (0.062, 2.907, 1.505)
H22: at (-1.282, -0.842, 1.316)
H23: at (1.798, 1.097, 0.986)
H24: at (2.542, -0.578, -0.639)